## Bond strengths of Nc1cn[nH]n1 (calculated, gas phase, 298.15 K, from a machine-learned potential, ±1.8 kJ/mol)

bond	radicals formed	bond dissociation enthalpy (kJ/mol)
N-H	[NH]c1cn[nH]n1 + hydrogen atom, [H]	383.1
N-H	NC1=N[N]N=C1 + hydrogen atom, [H]	397.1
C-N	amino radical, [NH2] + [c]1cn[nH]n1	463.2
C-H	Nc1[c]n[nH]n1 + hydrogen atom, [H]	502.0